## Molecules in contact, calculated (gas phase, best geometry found, against the relaxed molecules far apart, ±0.004 eV)

pair	interaction energy (eV)
CC(=N)N with thiophene, c1ccsc1	-0.193
c1cnoc1 with ethylene oxide, C1CO1	-0.210
COC(=S)C[SiH3] with toluene, Cc1ccccc1	-0.211